Calculated conformers (gas phase, atoms numbered as in the SMILES, hydrogens last, machine-learned potential, ±0.4 kJ/mol):

CSCC[C@@H](CF)OC(C)=O

conformer  shape                                                                                      energy above the lowest (kJ/mol)
1          C1-S2-C3-C4 96°; S2-C3-C4-C5 -63°; C3-C4-C5-C6 177°; C4-C5-C6-F7 53°; C4-C5-O8-C9 157°     0.0
2          C1-S2-C3-C4 179°; S2-C3-C4-C5 -65°; C3-C4-C5-C6 178°; C4-C5-C6-F7 53°; C4-C5-O8-C9 158°    1.8
3          C1-S2-C3-C4 -69°; S2-C3-C4-C5 -176°; C3-C4-C5-C6 176°; C4-C5-C6-F7 54°; C4-C5-O8-C9 157°   2.5
4          C1-S2-C3-C4 -178°; S2-C3-C4-C5 -176°; C3-C4-C5-C6 176°; C4-C5-C6-F7 55°; C4-C5-O8-C9 157°  4.0
5          C1-S2-C3-C4 70°; S2-C3-C4-C5 174°; C3-C4-C5-C6 60°; C4-C5-C6-F7 48°; C4-C5-O8-C9 157°      4.6

COc1cnnc2c(C(C)C)cccc12

conformer  shape                               energy above the lowest (kJ/mol)
1          C1-O2-C3-C4 -1°; C7-C8-C9-C10 158°  0.0
2          C1-O2-C3-C4 0°; C7-C8-C9-C10 63°    3.1

CO[C@@H]1CCCc2c(/C=N/c3ccc(N)cc3C(N)=O)ncnc21

conformer  shape                                                                                                                                       energy above the lowest (kJ/mol)
1          C1-O2-C3-C4 -162°; C7-C8-C9-N10 10°; C9-N10-C11-C12 38°; C13-C14-N15-H38 -160°; C16-C17-C18-N19 167°; hydrogen bond N19-H···N10 1.96 Å      0.0
2          C1-O2-C3-C4 -164°; C7-C8-C9-N10 -174°; C9-N10-C11-C12 -35°; C13-C14-N15-H38 -159°; C16-C17-C18-N19 -172°; hydrogen bond N19-H···N10 1.93 Å  5.3
3          C1-O2-C3-C4 -165°; C7-C8-C9-N10 172°; C9-N10-C11-C12 33°; C13-C14-N15-H38 27°; C16-C17-C18-N19 173°; hydrogen bond N19-H···N10 1.93 Å       5.6
4          C1-O2-C3-C4 -164°; C7-C8-C9-N10 172°; C9-N10-C11-C12 32°; C13-C14-N15-H38 -29°; C16-C17-C18-N19 173°; hydrogen bond N19-H···N10 1.93 Å      5.7
5          C1-O2-C3-C4 -85°; C7-C8-C9-N10 -173°; C9-N10-C11-C12 -34°; C13-C14-N15-H38 161°; C16-C17-C18-N19 -172°; hydrogen bond N19-H···N10 1.93 Å    11.4

C=CCCS(=O)(=O)O

conformer  shape                                                                      energy above the lowest (kJ/mol)
1          C1-C2-C3-C4 117°; C2-C3-C4-S5 -65°; C3-C4-S5-O6 -42°; C4-S5-O8-H16 -74°    0.0
2          C1-C2-C3-C4 -118°; C2-C3-C4-S5 -177°; C3-C4-S5-O6 50°; C4-S5-O8-H16 -106°  6.9
3          C1-C2-C3-C4 -116°; C2-C3-C4-S5 -177°; C3-C4-S5-O6 65°; C4-S5-O8-H16 106°   7.1
4          C1-C2-C3-C4 118°; C2-C3-C4-S5 74°; C3-C4-S5-O6 62°; C4-S5-O8-H16 108°      9.8
5          C1-C2-C3-C4 113°; C2-C3-C4-S5 70°; C3-C4-S5-O6 174°; C4-S5-O8-H16 -102°    10.2